## Reaction energies, computed (isolated molecules, 298.15 K, ±3 kJ/mol)

reaction: heat of reaction (kJ/mol), Gibbs energy of reaction (kJ/mol)
c1ncc2c[nH]cc2n1 + ClCl → Clc1[nH]cc2ncncc12 + Cl: -109.6, -108.3
c1ncc2c[nH]cc2n1 + O[N+](=O)[O-] → O=[N+]([O-])c1ncc2c[nH]cc2n1 + O: -109.7, -104.4
c1ncc2c[nH]cc2n1 + ClCl → Clc1[nH]cc2cncnc12 + Cl: -107.0, -105.7
c1ncc2c[nH]cc2n1 + O[N+](=O)[O-] → O=[N+]([O-])c1ncnc2c[nH]cc12 + O: -122.1, -116.4
c1ncc2c[nH]nc2n1 + ClCl → Clc1ncc2c[nH]nc2n1 + Cl: -124.3, -122.2
c1ncc2c[nH]nc2n1 + ClCl → Clc1ncnc2n[nH]cc12 + Cl: -134.5, -132.5
c1ncc2c[nH]nc2n1 + O[N+](=O)[O-] → O=[N+]([O-])c1ncnc2n[nH]cc12 + O: -117.6, -112.0
c1ncc2c[nH]nc2n1 + O[N+](=O)[O-] → O=[N+]([O-])c1ncc2c[nH]nc2n1 + O: -102.2, -96.9
c1ncc2cc3[nH]ccc3cc2n1 + O[N+](=O)[O-] → O=[N+]([O-])c1cc2cc3ncncc3cc2[nH]1 + O: -116.1, -110.4
c1ncc2cc3[nH]ccc3cc2n1 + O[N+](=O)[O-] → O=[N+]([O-])c1ncc2cc3[nH]ccc3cc2n1 + O: -109.7, -104.2
c1ncc2cc3[nH]ccc3cc2n1 + ClCl → Clc1c2cc[nH]c2cc2cncnc12 + Cl: -117.0, -114.8
c1ncc2cc3[nH]ccc3cc2n1 + ClCl → Clc1ncnc2cc3cc[nH]c3cc12 + Cl: -134.3, -131.8